**Calculated tautomeric equilibria (gas phase, 298.15 K, from a machine-learned potential, ±1.5 kJ/mol)**

tautomer A: tautomer B; ΔH (A to B) (kJ/mol); ΔG (A to B) (kJ/mol)
- NC(Br)C(=O)NCCc1ccccc1: NC(Br)C(O)=NCCc1ccccc1; 71.0; 73.9
- NC(Br)C(=O)NCCc1ccccc1: NC(Br)=C(O)NCCc1ccccc1; 104.1; 105.2
- NC(Br)C(=O)NCCc1ccccc1: N=C(Br)C(O)NCCc1ccccc1; 105.5; 106.9
- NC(Br)C(=O)NCF: NC(Br)C(O)=NCF; 48.9; 48.7
- NC(Br)C(=O)NCF: NC(Br)=C(O)NCF; 96.0; 95.9
- NC(Br)C(=O)NCF: N=C(Br)C(O)NCF; 85.0; 85.5
- NC(Br)C(=O)NCO: N=C(Br)C(O)NCO; 97.1; 98.1
- NC(Br)C(=O)NCO: NC(Br)=C(O)NCO; 97.3; 98.2
- NC(Br)C(=O)NCO: NC(Br)C(O)=NCO; 58.4; 60.6